Proton affinities (computed, gas phase, 298.15 K, ±2 kJ/mol):

**CC(=O)CCOC(=S)CCC(=O)O**

ion formed	atom	proton affinity (kJ/mol)
CC(=[OH+])CCOC(=S)CCC(=O)O	O	904
CC(=O)CCOC(=S)CCC(O)=[OH+]	O	895
CC(=O)CCOC(=[SH+])CCC(=O)O	S	887

**C#Cc1cccnc1CO**

ion formed	atom	proton affinity (kJ/mol)
C#Cc1ccc[nH+]c1CO	N	947

**COC1CCC(=O)C(C#N)C1**

ion formed	atom	proton affinity (kJ/mol)
COC1CCC(=O)C(C#[NH+])C1	N	820
COC1CCC(=[OH+])C(C#N)C1	O	816
C[OH+]C1CCC(=O)C(C#N)C1	O	807

**OOCC=CCS**

ion formed	atom	proton affinity (kJ/mol)
OOCC=CC[SH2+]	S	794
O[OH+]CC=CCS	O	766

**CN(C)c1cc(C2CC2)cc(N(C)C)c1**

ion formed	atom	proton affinity (kJ/mol)
CN(C)c1cc(C2CC2)cc([NH+](C)C)c1	N	975

**CN(Cc1ccc(F)cc1)[N+](=O)[O-]**

ion formed	atom	proton affinity (kJ/mol)
C[NH+](Cc1ccc(F)cc1)[N+](=O)[O-]	N	830